Calculated reaction energies (isolated molecules, 298.15 K, ±2 to 5 kJ/mol):

reaction,type,ΔH (kJ/mol),Gibbs energy of reaction (kJ/mol),log10 K
O=CC1CN1c1ccc(Cl)c([N+](=O)[O-])c1 + O (water) ⇌ O=CC1CN1c1ccc(Cl)cc1 + O[N+](=O)[O-] (nitric acid),reverse of the nitration of the aromatic ring with nitric acid,96,90,-15.8
O=CC1(Cl)CN1c1ccc(Cl)cc1 + Cl (hydrogen chloride) ⇌ O=CC1CN1c1ccc(Cl)cc1 + ClCl (chlorine),reverse of the chlorination of a saturated carbon,111,107,-18.7
OCC1CN1c1ccc(Cl)cc1 ⇌ O=CC1CN1c1ccc(Cl)cc1 + [H][H] (hydrogen),reverse of the hydrogenation of the C=O bond,80,42,-7.4
O=C(O)C1CN1c1ccc(Cl)cc1 + O (water) ⇌ O=CC1CN1c1ccc(Cl)cc1 + OO (hydrogen peroxide),reverse of the oxidation of the C(=O)-H group with hydrogen peroxide,365,357,-62.5
C=O (formaldehyde) + CC1CN1c1ccc(Cl)cc1 ⇌ O=CC1CN1c1ccc(Cl)cc1 + C (methane),reverse of the exchange of groups with methane,-39,-34,5.9
ON=CC1CN1c1ccc(Cl)cc1 + O (water) ⇌ O=CC1CN1c1ccc(Cl)cc1 + NO (hydroxylamine),reverse of the oxime formation,55,49,-8.5
O=CC1CN1c1ccc(Cl)cc1[N+](=O)[O-] + O (water) ⇌ O=CC1CN1c1ccc(Cl)cc1 + O[N+](=O)[O-] (nitric acid),reverse of the nitration of the aromatic ring with nitric acid,104,94,-16.4
O=CC1C(Cl)N1c1ccc(Cl)cc1 + Cl (hydrogen chloride) ⇌ O=CC1CN1c1ccc(Cl)cc1 + ClCl (chlorine),reverse of the chlorination of a saturated carbon,116,114,-19.9
C#CN1CCN(C(O)Cl)CC1 + Cl (hydrogen chloride) ⇌ C#CN1CCN(CO)CC1 + ClCl (chlorine),reverse of the chlorination of a saturated carbon,151,149,-26.1
C#CN1CCN(C=O)CC1 + [H][H] (hydrogen) ⇌ C#CN1CCN(CO)CC1,reverse of the loss of hydrogen from the alcohol,-9,27,-4.8
C#CN1CCN(CO)CC1Cl + Cl (hydrogen chloride) ⇌ C#CN1CCN(CO)CC1 + ClCl (chlorine),reverse of the chlorination of a saturated carbon,134,132,-23.0
C=CN1CCN(CO)CC1 ⇌ C#CN1CCN(CO)CC1 + [H][H] (hydrogen),reverse of the hydrogenation of the C#C bond to C=C,167,129,-22.6
CC(=O)OCNC(=O)CO + CS(=O)(=O)O ⇌ CC(=O)OCNC(=O)COS(C)(=O)=O + O (water),reverse of the hydrolysis of the sulfonate or sulfate,-14,0,0.1
CC (ethane) + CS(=O)(=O)OCC(=O)NCOC=O ⇌ CC(=O)OCNC(=O)COS(C)(=O)=O + C (methane),reverse of the exchange of groups with methane,-54,-51,8.9
CC(=O)OCNC=O + CCOS(C)(=O)=O ⇌ CC(=O)OCNC(=O)COS(C)(=O)=O + C (methane),reverse of the exchange of groups with methane,-34,-14,2.5
CC(=O)OCN + CS(=O)(=O)OCC(=O)O ⇌ CC(=O)OCNC(=O)COS(C)(=O)=O + O (water),reverse of the hydrolysis of the C(=O)-N bond,-33,-19,3.3
CC(=O)O (acetic acid) + CS(=O)(=O)OCC(=O)NCO ⇌ CC(=O)OCNC(=O)COS(C)(=O)=O + O (water),reverse of the hydrolysis of the C(=O)-O bond,-16,-4,0.7
CC(=O)OC(Cl)NC(=O)COS(C)(=O)=O + Cl (hydrogen chloride) ⇌ CC(=O)OCNC(=O)COS(C)(=O)=O + ClCl (chlorine),reverse of the chlorination of a saturated carbon,104,106,-18.5
CC(=O)OCNC(=O)CN + CS(=O)(=O)O ⇌ CC(=O)OCNC(=O)COS(C)(=O)=O + N (ammonia),reverse of the exchange of methylsulfonyloxy for amino,-1,14,-2.4
CC(=O)OCNC(=O)COS(=O)(=O)CCl + Cl (hydrogen chloride) ⇌ CC(=O)OCNC(=O)COS(C)(=O)=O + ClCl (chlorine),reverse of the chlorination of a saturated carbon,74,77,-13.4
C=NC(=O)CCC(C)O ⇌ C=NC(=O)CCC(C)=O + [H][H] (hydrogen),reverse of the hydrogenation of the C=O bond,54,14,-2.4
CNC(=O)CCC(C)=O ⇌ C=NC(=O)CCC(C)=O + [H][H] (hydrogen),reverse of the hydrogenation of the C=N bond,151,117,-20.4
C=NC=O + CCCC(C)=O ⇌ C=NC(=O)CCC(C)=O + C (methane),reverse of the exchange of groups with methane,-62,-52,9.0
C=NC(C)=O + CCC(C)=O (2-butanone) ⇌ C=NC(=O)CCC(C)=O + C (methane),reverse of the exchange of groups with methane,-22,-9,1.5
C=NC(=O)C(Cl)CC(C)=O + Cl (hydrogen chloride) ⇌ C=NC(=O)CCC(C)=O + ClCl (chlorine),reverse of the chlorination of a saturated carbon,107,106,-18.5
C=NC(=O)CCC(C)(O)C#N ⇌ C=NC(=O)CCC(C)=O + C#N (hydrogen cyanide),reverse of the addition of hydrogen cyanide to the carbonyl group,41,-11,1.9
C=NC(=O)CCC(C)(O)O ⇌ C=NC(=O)CCC(C)=O + O (water),reverse of the hydration of the carbonyl group,21,-32,5.6
C=NC(=O)CCC(C)(O)OC ⇌ C=NC(=O)CCC(C)=O + CO (methanol),reverse of the addition of methanol to the carbonyl group,32,-27,4.7
O=C(NC(S)Cc1cccc([N+](=O)[O-])c1)c1ccccc1 + O (water) ⇌ O=C(NC(S)Cc1ccccc1)c1ccccc1 + O[N+](=O)[O-] (nitric acid),reverse of the nitration of the aromatic ring with nitric acid,123,116,-20.3
O=C(NC(S)C(Cl)c1ccccc1)c1ccccc1 + Cl (hydrogen chloride) ⇌ O=C(NC(S)Cc1ccccc1)c1ccccc1 + ClCl (chlorine),reverse of the chlorination of a saturated carbon,118,114,-20.0
O=C(NC(S)Cc1ccccc1)c1ccccc1[N+](=O)[O-] + O (water) ⇌ O=C(NC(S)Cc1ccccc1)c1ccccc1 + O[N+](=O)[O-] (nitric acid),reverse of the nitration of the aromatic ring with nitric acid,105,96,-16.7
Cc1ccccc1 (toluene) + O=CNC(S)Cc1ccccc1 ⇌ O=C(NC(S)Cc1ccccc1)c1ccccc1 + C (methane),reverse of the exchange of groups with methane,-38,-25,4.3
CCc1ccccc1 (ethylbenzene) + O=C(NCS)c1ccccc1 ⇌ O=C(NC(S)Cc1ccccc1)c1ccccc1 + C (methane),reverse of the exchange of groups with methane,-27,-13,2.3
O=C(NC(S)Cc1ccc(Cl)cc1)c1ccccc1 + Cl (hydrogen chloride) ⇌ O=C(NC(S)Cc1ccccc1)c1ccccc1 + ClCl (chlorine),reverse of the chlorination of the aromatic ring,122,118,-20.6
O=C(NC(S)(Cl)Cc1ccccc1)c1ccccc1 + Cl (hydrogen chloride) ⇌ O=C(NC(S)Cc1ccccc1)c1ccccc1 + ClCl (chlorine),reverse of the chlorination of a saturated carbon,111,105,-18.4
NC(S)Cc1ccccc1 + O=C(O)c1ccccc1 (benzoic acid) ⇌ O=C(NC(S)Cc1ccccc1)c1ccccc1 + O (water),reverse of the hydrolysis of the C(=O)-N bond,-20,-10,1.8
NCC1CCCC1N + Br (hydrogen bromide) ⇌ NCC1CCCC1Br + N (ammonia),reverse of the exchange of bromine for amino,-24,-26,4.5
NCC1C=CCC1 + Br (hydrogen bromide) ⇌ NCC1CCCC1Br,reverse of the loss of hydrogen bromide,-71,-27,4.7
NCC1C(Cl)CCC1Br + Cl (hydrogen chloride) ⇌ NCC1CCCC1Br + ClCl (chlorine),reverse of the chlorination of a saturated carbon,128,125,-21.9
NCC1CCCC1Cl + Br (hydrogen bromide) ⇌ NCC1CCCC1Br + Cl (hydrogen chloride),reverse of the exchange of bromine for chlorine,-9,-8,1.4
NCC1=CCCC1 + Br (hydrogen bromide) ⇌ NCC1CCCC1Br,reverse of the loss of hydrogen bromide,-66,-20,3.5
CC1CCCC1Br + CN (methylamine) ⇌ NCC1CCCC1Br + C (methane),reverse of the exchange of groups with methane,-23,-14,2.5
NCC1(Cl)CCCC1Br + Cl (hydrogen chloride) ⇌ NCC1CCCC1Br + ClCl (chlorine),reverse of the chlorination of a saturated carbon,137,133,-23.4